Bonds broken and formed (calculated, gas phase, 298.15 K, bond dissociation enthalpies in kJ/mol, ±2 kJ/mol):

Cc1cnn[nH]1 + OO -> OCc1cnn[nH]1 + O; broken C-H in Cc1cnn[nH]1 379, O-O in OO 210; formed C-O in OCc1cnn[nH]1 342, H-O in O 496; ΔH 589 - 838 = -249 kJ/mol

CCc1ncc(S)cn1 + ClCl -> CCl + Sc1cnc(CCl)nc1; broken C-C in CCc1ncc(S)cn1 331, Cl-Cl in ClCl 242; formed C-Cl in CCl 350, C-Cl in Sc1cnc(CCl)nc1 299; ΔH 573 - 649 = -76 kJ/mol

COP(=O)(OC)OCO + C -> CO + COP(=O)(OC)OC; broken O-C in COP(=O)(OC)OCO 431, C-H in C 438; formed O-C in CO 384, C-H in COP(=O)(OC)OC 418; ΔH 869 - 802 = 67 kJ/mol